## Calculated bond dissociation enthalpy by substituent (gas phase, 298.15 K, ±2 kJ/mol)

{"substituent": "carboxy", "molecule": "CC(C)CNC(=O)NCC(=O)O", "product": "CC(C)CNC([NH])=O + [CH2]C(=O)O", "bond_dissociation_enthalpy_kj_per_mol": 361}
{"substituent": "tert-butyl", "molecule": "CC(C)CNC(=O)NCC(C)(C)C", "product": "CC(C)CNC([NH])=O + [CH2]C(C)(C)C", "bond_dissociation_enthalpy_kj_per_mol": 382}
{"substituent": "formyl", "molecule": "CC(C)CNC(=O)NCC=O", "product": "CC(C)CNC([NH])=O + [CH2]C=O", "bond_dissociation_enthalpy_kj_per_mol": 351}
{"substituent": "isopropyl", "molecule": "CC(C)CNC(=O)NCC(C)C", "product": "[CH2]C(C)C + CC(C)CNC([NH])=O", "bond_dissociation_enthalpy_kj_per_mol": 378}
{"substituent": "phenyl", "molecule": "CC(C)CNC(=O)NCc1ccccc1", "product": "CC(C)CNC([NH])=O + [CH2]c1ccccc1", "bond_dissociation_enthalpy_kj_per_mol": 328}
{"substituent": "mercapto", "molecule": "CC(C)CNC(=O)NCS", "product": "CC(C)CNC([NH])=O + [CH2]S", "bond_dissociation_enthalpy_kj_per_mol": 356}
{"substituent": "chloro", "molecule": "CC(C)CNC(=O)NCCl", "product": "CC(C)CNC([NH])=O + [CH2]Cl", "bond_dissociation_enthalpy_kj_per_mol": 378}
{"substituent": "carbamoyl", "molecule": "CC(C)CNC(=O)NCC(N)=O", "product": "CC(C)CNC([NH])=O + [CH2]C(N)=O", "bond_dissociation_enthalpy_kj_per_mol": 372}
{"substituent": "trifluoromethyl", "molecule": "CC(C)CNC(=O)NCC(F)(F)F", "product": "CC(C)CNC([NH])=O + [CH2]C(F)(F)F", "bond_dissociation_enthalpy_kj_per_mol": 383}
{"substituent": "fluoro", "molecule": "CC(C)CNC(=O)NCF", "product": "CC(C)CNC([NH])=O + [CH2]F", "bond_dissociation_enthalpy_kj_per_mol": 402}
{"substituent": "hydroxy", "molecule": "CC(C)CNC(=O)NCO", "product": "CC(C)CNC([NH])=O + [CH2]O", "bond_dissociation_enthalpy_kj_per_mol": 390}
{"substituent": "methyl", "molecule": "CCNC(=O)NCC(C)C", "product": "[CH2]C + CC(C)CNC([NH])=O", "bond_dissociation_enthalpy_kj_per_mol": 373}

{"substituent": "2-oxopropyl", "molecule": "CC#CCCCCC(C)=O", "product": "CC#CC[CH]CCC(C)=O + [H]", "bond_dissociation_enthalpy_kj_per_mol": 417}
{"substituent": "formyl", "molecule": "CC#CCCCC=O", "product": "CC#CC[CH]CC=O + [H]", "bond_dissociation_enthalpy_kj_per_mol": 420}
{"substituent": "nitro", "molecule": "CC#CCCC[N+](=O)[O-]", "product": "CC#CC[CH]C[N+](=O)[O-] + [H]", "bond_dissociation_enthalpy_kj_per_mol": 418}
{"substituent": "ethyl", "molecule": "CC#CCCCCC", "product": "CC#CC[CH]CCC + [H]", "bond_dissociation_enthalpy_kj_per_mol": 418}
{"substituent": "chloro", "molecule": "CC#CCCCCl", "product": "CC#CC[CH]CCl + [H]", "bond_dissociation_enthalpy_kj_per_mol": 415}
{"substituent": "4-cyanophenyl", "molecule": "CC#CCCCc1ccc(C#N)cc1", "product": "CC#CC[CH]Cc1ccc(C#N)cc1 + [H]", "bond_dissociation_enthalpy_kj_per_mol": 420}
{"substituent": "phenoxy", "molecule": "CC#CCCCOc1ccccc1", "product": "CC#CC[CH]COc1ccccc1 + [H]", "bond_dissociation_enthalpy_kj_per_mol": 425}
{"substituent": "H", "molecule": "CC#CCCC", "product": "CC#CC[CH]C + [H]", "bond_dissociation_enthalpy_kj_per_mol": 417}
{"substituent": "hydroxy", "molecule": "CC#CCCCO", "product": "CC#CC[CH]CO + [H]", "bond_dissociation_enthalpy_kj_per_mol": 421}
{"substituent": "benzyl", "molecule": "CC#CCCCCc1ccccc1", "product": "CC#CC[CH]CCc1ccccc1 + [H]", "bond_dissociation_enthalpy_kj_per_mol": 417}

{"substituent": "methoxycarbonyl", "molecule": "COC(=O)CCCCCC(C)C", "product": "COC(=O)CCCC[CH]C(C)C + [H]", "bond_dissociation_enthalpy_kj_per_mol": 411}
{"substituent": "methoxy", "molecule": "COCCCCCC(C)C", "product": "COCCCC[CH]C(C)C + [H]", "bond_dissociation_enthalpy_kj_per_mol": 413}
{"substituent": "aminomethyl", "molecule": "CC(C)CCCCCCN", "product": "CC(C)[CH]CCCCCN + [H]", "bond_dissociation_enthalpy_kj_per_mol": 416}
{"substituent": "phenyl", "molecule": "CC(C)CCCCCc1ccccc1", "product": "CC(C)[CH]CCCCc1ccccc1 + [H]", "bond_dissociation_enthalpy_kj_per_mol": 415}
{"substituent": "methylthio", "molecule": "CSCCCCCC(C)C", "product": "CSCCCC[CH]C(C)C + [H]", "bond_dissociation_enthalpy_kj_per_mol": 413}
{"substituent": "tert-butyl", "molecule": "CC(C)CCCCCC(C)(C)C", "product": "CC(C)[CH]CCCCC(C)(C)C + [H]", "bond_dissociation_enthalpy_kj_per_mol": 415}
{"substituent": "fluoro", "molecule": "CC(C)CCCCCF", "product": "CC(C)[CH]CCCCF + [H]", "bond_dissociation_enthalpy_kj_per_mol": 416}
{"substituent": "isopropyl", "molecule": "CC(C)CCCCCC(C)C", "product": "CC(C)[CH]CCCCC(C)C + [H]", "bond_dissociation_enthalpy_kj_per_mol": 413}
{"substituent": "acetamido", "molecule": "CC(=O)NCCCCCC(C)C", "product": "CC(=O)NCCCC[CH]C(C)C + [H]", "bond_dissociation_enthalpy_kj_per_mol": 413}
{"substituent": "vinyl", "molecule": "C=CCCCCCC(C)C", "product": "C=CCCCC[CH]C(C)C + [H]", "bond_dissociation_enthalpy_kj_per_mol": 415}
{"substituent": "acetoxy", "molecule": "CC(=O)OCCCCCC(C)C", "product": "CC(=O)OCCCC[CH]C(C)C + [H]", "bond_dissociation_enthalpy_kj_per_mol": 415}
{"substituent": "nitro", "molecule": "CC(C)CCCCC[N+](=O)[O-]", "product": "CC(C)[CH]CCCC[N+](=O)[O-] + [H]", "bond_dissociation_enthalpy_kj_per_mol": 413}